Calculated conformers (isolated molecules, atoms numbered as in the SMILES, hydrogens last, machine-learned potential, ±0.1 kcal/mol):

COB(O)[C@@H]1CC[C@@]2(OC)C[C@H](F)CC[C@@]12NC(C)=O:

conformer  shape                                                                                                                                                                                                                            ΔE (kcal/mol)
1          C1-O2-B3-O4 -2°; O2-B3-O4-H24 178°; O2-B3-C5-C6 11°; C7-C8-O9-C10 53°; C15-C16-N17-C18 59°; C7 on C8 axial; O9 on C8 equatorial; F13 on C12 equatorial; N17 on C16 axial; C5 on C16 equatorial; hydrogen bond O4-H···O20 1.93 Å  0.00
2          C1-O2-B3-O4 -4°; O2-B3-O4-H24 174°; O2-B3-C5-C6 72°; C7-C8-O9-C10 61°; C15-C16-N17-C18 73°; C7 on C8 axial; O9 on C8 equatorial; F13 on C12 equatorial; N17 on C16 axial; C5 on C16 equatorial                                   4.38
3          C1-O2-B3-O4 3°; O2-B3-O4-H24 -1°; O2-B3-C5-C6 173°; C7-C8-O9-C10 73°; C15-C16-N17-C18 67°; C7 on C8 axial; O9 on C8 equatorial; F13 on C12 equatorial; N17 on C16 axial; C5 on C16 equatorial                                    5.53
4          C1-O2-B3-O4 -169°; O2-B3-O4-H24 -1°; O2-B3-C5-C6 -166°; C7-C8-O9-C10 69°; C15-C16-N17-C18 42°; C7 on C8 axial; O9 on C8 equatorial; F13 on C12 equatorial; N17 on C16 axial; C5 on C16 equatorial                                5.77

COB(O)[C@@H]1CCCC[C@H](C(=O)O)C1:

conformer  shape                                                                                             ΔE (kcal/mol)
1          C1-O2-B3-O4 1°; O2-B3-O4-H18 179°; O2-B3-C5-C6 -29°; C9-C10-C11-O12 -101°; C10-C11-O13-H29 -177°  0.00
2          C1-O2-B3-O4 1°; O2-B3-O4-H18 180°; O2-B3-C5-C6 -169°; C9-C10-C11-O12 -24°; C10-C11-O13-H29 177°   0.60
3          C1-O2-B3-O4 0°; O2-B3-O4-H18 0°; O2-B3-C5-C6 116°; C9-C10-C11-O12 -30°; C10-C11-O13-H29 177°      2.36
4          C1-O2-B3-O4 0°; O2-B3-O4-H18 -1°; O2-B3-C5-C6 112°; C9-C10-C11-O12 119°; C10-C11-O13-H29 -180°    2.84
5          C1-O2-B3-O4 0°; O2-B3-O4-H18 -1°; O2-B3-C5-C6 0°; C9-C10-C11-O12 121°; C10-C11-O13-H29 -180°      2.98

COB(O)[C@@H]1Cc2nsnc2[C@@H](S(N)(=O)=O)[C@@]1(O)C(C)(C)C:

conformer  shape                                                                                                                               ΔE (kcal/mol)
1          C1-O2-B3-O4 -5°; O2-B3-O4-H26 -179°; O2-B3-C5-C6 64°; C11-C12-S13-N14 -53°; C12-S13-N14-H31 55°; hydrogen bond O18-H···O2 2.02 Å    0.00
2          C1-O2-B3-O4 2°; O2-B3-O4-H26 -4°; O2-B3-C5-C6 -112°; C11-C12-S13-N14 -53°; C12-S13-N14-H31 56°; hydrogen bond O18-H···O4 2.06 Å     2.77
3          C1-O2-B3-O4 -6°; O2-B3-O4-H26 178°; O2-B3-C5-C6 29°; C11-C12-S13-N14 -63°; C12-S13-N14-H31 -125°; hydrogen bond O18-H···O15 2.04 Å  4.14
4          C1-O2-B3-O4 3°; O2-B3-O4-H26 -3°; O2-B3-C5-C6 -112°; C11-C12-S13-N14 -58°; C12-S13-N14-H31 88°; hydrogen bond O18-H···O4 2.03 Å     4.49
5          C1-O2-B3-O4 -176°; O2-B3-O4-H26 1°; O2-B3-C5-C6 54°; C11-C12-S13-N14 -151°; C12-S13-N14-H31 114°                                    10.66

COB(O)[C@@H]1Cc2nsnc2[C@H](S(N)(=O)=O)[C@@]1(O)C(C)(C)C:

conformer  shape                                                                                                                                                                 ΔE (kcal/mol)
1          C1-O2-B3-O4 1°; O2-B3-O4-H26 -165°; O2-B3-C5-C6 -141°; C11-C12-S13-N14 171°; C12-S13-N14-H31 -78°; hydrogen bond O4-H···O15 1.86 Å; hydrogen bond N14-H···O18 2.04 Å  0.00
2          C1-O2-B3-O4 3°; O2-B3-O4-H26 -174°; O2-B3-C5-C6 -123°; C11-C12-S13-N14 165°; C12-S13-N14-H31 101°; hydrogen bond O4-H···O15 1.92 Å                                    1.84
3          C1-O2-B3-O4 3°; O2-B3-O4-H26 -164°; O2-B3-C5-C6 -141°; C11-C12-S13-N14 51°; C12-S13-N14-H31 -60°; hydrogen bond O4-H···O16 1.87 Å                                     2.88
4          C1-O2-B3-O4 14°; O2-B3-O4-H26 -9°; O2-B3-C5-C6 173°; C11-C12-S13-N14 73°; C12-S13-N14-H31 -76°; hydrogen bond O18-H···O2 1.85 Å                                       3.12
5          C1-O2-B3-O4 -2°; O2-B3-O4-H26 1°; O2-B3-C5-C6 63°; C11-C12-S13-N14 160°; C12-S13-N14-H31 -150°; hydrogen bond N14-H···O18 2.25 Å; hydrogen bond O18-H···O2 2.05 Å     3.80

COB(O)[C@@H]1S[C@@]1(C(=O)OC)[C@@](C)(F)Cl:

conformer  shape                                                                                          ΔE (kcal/mol)
1          C1-O2-B3-O4 4°; O2-B3-O4-H19 175°; O2-B3-C5-S6 -170°; S6-C7-C8-O9 -125°; C7-C8-O10-C11 178°    0.00
2          C1-O2-B3-O4 172°; O2-B3-O4-H19 -180°; O2-B3-C5-S6 175°; S6-C7-C8-O9 -89°; C7-C8-O10-C11 -178°  2.43
3          C1-O2-B3-O4 -2°; O2-B3-O4-H19 179°; O2-B3-C5-S6 39°; S6-C7-C8-O9 35°; C7-C8-O10-C11 -179°      4.36
4          C1-O2-B3-O4 5°; O2-B3-O4-H19 -178°; O2-B3-C5-S6 78°; S6-C7-C8-O9 23°; C7-C8-O10-C11 -180°      4.40
5          C1-O2-B3-O4 6°; O2-B3-O4-H19 -179°; O2-B3-C5-S6 72°; S6-C7-C8-O9 32°; C7-C8-O10-C11 176°       5.21

COB(O)[C@@H]1S[C@]1(C(=O)OC)[C@@](C)(F)Cl:

conformer  shape                                                                                       ΔE (kcal/mol)
1          C1-O2-B3-O4 -5°; O2-B3-O4-H19 3°; O2-B3-C5-S6 -31°; S6-C7-C8-O9 73°; C7-C8-O10-C11 178°     0.00
2          C1-O2-B3-O4 175°; O2-B3-O4-H19 177°; O2-B3-C5-S6 -43°; S6-C7-C8-O9 84°; C7-C8-O10-C11 180°  0.92
3          C1-O2-B3-O4 9°; O2-B3-O4-H19 -5°; O2-B3-C5-S6 160°; S6-C7-C8-O9 81°; C7-C8-O10-C11 179°     1.46
4          C1-O2-B3-O4 178°; O2-B3-O4-H19 176°; O2-B3-C5-S6 -42°; S6-C7-C8-O9 94°; C7-C8-O10-C11 178°  1.78